Conformers, calculated (gas phase, atoms numbered as in the SMILES, hydrogens last, ±0.4 kJ/mol)

CN(C)[C@H]1COC(=O)[C@@H]1CCl:

| conformer | shape | ΔE (kJ/mol) |
| --- | --- | --- |
| 1 | C1-N2-C4-C5 63°; C7-C9-C10-Cl11 -67° | 0.0 |
| 2 | C1-N2-C4-C5 -63°; C7-C9-C10-Cl11 177° | 1.1 |
| 3 | C1-N2-C4-C5 172°; C7-C9-C10-Cl11 -65° | 1.1 |
| 4 | C1-N2-C4-C5 155°; C7-C9-C10-Cl11 -72° | 3.6 |
| 5 | C1-N2-C4-C5 -52°; C7-C9-C10-Cl11 179° | 4.3 |

COCN(C)/C=C\N:

| conformer | shape | ΔE (kJ/mol) |
| --- | --- | --- |
| 1 | C1-O2-C3-N4 -68°; O2-C3-N4-C5 -67°; C3-N4-C6-C7 -85°; C6-C7-N8-H19 -22° | 0.0 |
| 2 | C1-O2-C3-N4 -73°; O2-C3-N4-C5 -53°; C3-N4-C6-C7 75°; C6-C7-N8-H19 24° | 2.1 |
| 3 | C1-O2-C3-N4 177°; O2-C3-N4-C5 -65°; C3-N4-C6-C7 -19°; C6-C7-N8-H19 -156°; hydrogen bond N8-H···O2 1.99 Å | 2.1 |
| 4 | C1-O2-C3-N4 -65°; O2-C3-N4-C5 118°; C3-N4-C6-C7 49°; C6-C7-N8-H19 150°; hydrogen bond N8-H···O2 2.08 Å | 4.6 |
| 5 | C1-O2-C3-N4 62°; O2-C3-N4-C5 -176°; C3-N4-C6-C7 -132°; C6-C7-N8-H19 -146° | 8.4 |

CC[C@H](Sc1sncc1NC)N(CB(O)O)[C@]1(N)CO[C@H](N)C1:

| conformer | shape | ΔE (kJ/mol) |
| --- | --- | --- |
| 1 | C1-C2-C3-S4 179°; C2-C3-S4-C5 82°; C3-S4-C5-S6 -87°; C8-C9-N10-C11 -20°; C2-C3-N12-C13 63°; hydrogen bond N10-H···N22 2.30 Å; hydrogen bond O16-H···N18 1.72 Å | 0.0 |
| 2 | C1-C2-C3-S4 66°; C2-C3-S4-C5 86°; C3-S4-C5-S6 84°; C8-C9-N10-C11 29°; C2-C3-N12-C13 88°; hydrogen bond O16-H···N12 2.29 Å | 30.4 |
| 3 | C1-C2-C3-S4 -166°; C2-C3-S4-C5 69°; C3-S4-C5-S6 -106°; C8-C9-N10-C11 -21°; C2-C3-N12-C13 62° | 46.4 |
| 4 | C1-C2-C3-S4 -70°; C2-C3-S4-C5 -68°; C3-S4-C5-S6 -81°; C8-C9-N10-C11 36°; C2-C3-N12-C13 -152° | 50.0 |
| 5 | C1-C2-C3-S4 -177°; C2-C3-S4-C5 76°; C3-S4-C5-S6 81°; C8-C9-N10-C11 -32°; C2-C3-N12-C13 -152°; hydrogen bond O16-H···N12 2.25 Å | 50.3 |

CC[C@H](Sc1sncc1NC)N(CB(O)O)[C@]1(N)CO[C@@H](N)C1:

| conformer | shape | ΔE (kJ/mol) |
| --- | --- | --- |
| 1 | C1-C2-C3-S4 49°; C2-C3-S4-C5 168°; C3-S4-C5-S6 -84°; C8-C9-N10-C11 34°; C2-C3-N12-C13 52°; hydrogen bond N18-H···O15 2.16 Å | 0.0 |
| 2 | C1-C2-C3-S4 -166°; C2-C3-S4-C5 -105°; C3-S4-C5-S6 -106°; C8-C9-N10-C11 -24°; C2-C3-N12-C13 26°; hydrogen bond N18-H···N22 2.19 Å | 2.8 |

CN[C@H]1COC[C@H](C(C)=O)C1:

| conformer | shape | ΔE (kJ/mol) |
| --- | --- | --- |
| 1 | C1-N2-C3-C4 76°; C6-C7-C8-C9 43°; N2 on C3 equatorial; C8 on C7 axial | 0.0 |
| 2 | C1-N2-C3-C4 167°; C6-C7-C8-C9 43°; N2 on C3 equatorial; C8 on C7 axial | 1.8 |
| 3 | C1-N2-C3-C4 -174°; C6-C7-C8-C9 158°; N2 on C3 axial; C8 on C7 equatorial | 1.9 |
| 4 | C1-N2-C3-C4 65°; C6-C7-C8-C9 84°; N2 on C3 axial; C8 on C7 equatorial | 6.0 |
| 5 | C1-N2-C3-C4 -174°; C6-C7-C8-C9 -83°; N2 on C3 axial; C8 on C7 equatorial | 8.1 |

CN[C@H]1COC[C@@H](C(C)=O)C1:

| conformer | shape | ΔE (kJ/mol) |
| --- | --- | --- |
| 1 | C1-N2-C3-C4 70°; C6-C7-C8-C9 -9°; N2 on C3 axial; C8 on C7 axial | 0.0 |
| 2 | C1-N2-C3-C4 79°; C6-C7-C8-C9 -78°; N2 on C3 equatorial; C8 on C7 equatorial | 0.9 |
| 3 | C1-N2-C3-C4 171°; C6-C7-C8-C9 -176°; N2 on C3 equatorial; C8 on C7 equatorial | 1.4 |
| 4 | C1-N2-C3-C4 75°; C6-C7-C8-C9 -169°; N2 on C3 equatorial; C8 on C7 equatorial | 1.4 |
| 5 | C1-N2-C3-C4 76°; C6-C7-C8-C9 40°; N2 on C3 equatorial; C8 on C7 equatorial | 5.1 |